Enthalpies of isomers of C9H9ClF2 (calculated, isolated molecules, 298.15 K, machine-learned potential, ±2 kJ/mol):

{"isomer": "FC[C@H](F)Cc1ccc(Cl)cc1", "relative_enthalpy_kj_per_mol": 32}
{"isomer": "Fc1ccc([C@H](F)CCCl)cc1", "relative_enthalpy_kj_per_mol": 25}
{"isomer": "FC(F)c1cccc(CCCl)c1", "relative_enthalpy_kj_per_mol": 8}
{"isomer": "FC(F)C[C@H](Cl)c1ccccc1", "relative_enthalpy_kj_per_mol": 0}